# Conformers, calculated (isolated molecules, atoms numbered as in the SMILES, hydrogens last, from a machine-learned potential, ±0.004 eV)

## OC#C[C@H]1c2[nH]cnc2CS[C@H]1/C=N\O

conformer	shape	energy above the lowest (eV)
1	S11-C12-C13-N14 -90°; C13-N14-O15-H24 179°	0.000
2	S11-C12-C13-N14 -155°; C13-N14-O15-H24 178°	0.070

## OC#C[C@H]1c2[nH]cnc2CS[C@@H]1/C=N\O

conformer	shape	energy above the lowest (eV)
1	S11-C12-C13-N14 97°; C13-N14-O15-H24 -178°	0.000
2	S11-C12-C13-N14 157°; C13-N14-O15-H24 -177°	0.028
3	S11-C12-C13-N14 115°; C13-N14-O15-H24 -179°	0.058
4	S11-C12-C13-N14 -70°; C13-N14-O15-H24 177°	0.079
5	S11-C12-C13-N14 -69°; C13-N14-O15-H24 178°	0.090